## Computed vibrations of O=C(c1cccnn1)[C@@H]1CSC[C@@H]2[C@@H]3NCC[C@H]3N[C@@H]21, C14H18N4OS (isolated molecules, harmonic)

Harmonic vibrations (cm^-1): 24, 38, 44, 78, 89, 110, 128, 156, 188, 214, 239, 243, 270, 312, 356, 371, 381, 397, 409, 431, 513, 522, 596, 626, 635, 646, 672, 684, 709, 759, 764, 790, 794, 813, 831, 840, 853, 874, 899, 908, 924, 952, 978, 982, 990, 1009, 1019, 1022, 1029, 1057, 1068, 1092, 1104, 1127, 1147, 1150, 1172, 1172, 1183, 1186, 1201, 1203, 1213, 1232, 1238, 1258, 1274, 1282, 1298, 1303, 1321, 1338, 1346, 1367, 1377, 1386, 1390, 1402, 1420, 1422, 1434, 1458, 1466, 1470, 1476, 1505, 1531, 1599, 1623, 1750, 2917, 3032, 3039, 3043, 3050, 3057, 3065, 3071, 3085, 3086, 3121, 3122, 3125, 3193, 3210, 3224, 3498, 3554
Zero-point energy: 8.595 eV
Entropy at 298.15 K (vibrations below 60 cm^-1 counted as 60): 551.1 J/(mol K)
Rotational constants (GHz): 0.475, 0.223, 0.178